Distorted molecules: calculated positions (Å) and forces (eV/Å, ±0.009); atoms in the order of the SMILES, hydrogens last

**C=C[C@H](CF)N/C=C\[C@H]1CO1**

Energy above the relaxed shape: 1.24 eV

atom x y z Fx Fy Fz
C1 -2.85 1.30 -1.54 -0.60 -0.90 1.68
C2 -1.53 1.24 -1.37 1.08 0.89 -0.89
C3 -0.77 1.25 -0.06 -4.22 -3.00 1.81
C4 -0.14 2.52 0.21 4.25 0.10 -1.71
F5 0.66 2.45 1.37 -1.08 0.39 -0.30
N6 0.11 0.13 -0.01 2.80 -0.96 1.42
C7 -0.34 -1.21 -0.07 -2.34 3.74 -2.71
C8 0.24 -2.29 0.34 3.75 -0.02 1.86
C9 1.58 -2.38 1.11 -3.23 0.12 0.56
C10 2.81 -1.73 0.77 -1.11 2.57 -3.47
O11 2.00 -1.15 1.80 0.33 -0.29 -0.39
H12 -3.31 1.23 -2.52 -0.04 0.24 0.08
H13 -3.50 1.19 -0.62 0.56 0.36 -1.30
H14 -0.88 1.28 -2.27 -0.47 -0.16 0.73
H15 -1.56 1.09 0.81 0.88 0.44 -1.42
H16 -0.82 3.32 0.14 -0.83 1.10 0.75
H17 0.62 2.66 -0.62 -0.68 0.18 0.78
H18 0.86 0.21 0.73 -1.12 0.10 -1.03
H19 -1.23 -1.24 -0.77 0.76 -0.48 1.15
H20 -0.17 -3.20 0.09 -1.01 -2.15 -0.53
H21 1.56 -3.19 1.82 0.40 -0.27 -0.18
H22 2.83 -1.12 -0.25 0.01 -1.31 2.32
H23 3.70 -2.16 1.05 1.92 -0.70 0.77

**C[Si](C)(C)[C@H](CCC(=O)O)C(=O)O**

Energy above the relaxed shape: 0.32 eV

atom x y z Fx Fy Fz
C1 2.46 2.03 0.12 -0.27 -0.24 0.16
Si2 1.59 0.39 -0.24 0.79 0.21 -0.20
C3 2.58 -0.99 0.56 -0.83 -0.63 -0.40
C4 1.44 0.11 -2.09 1.40 2.14 0.82
C5 -0.15 0.39 0.51 -0.46 0.10 -0.66
C6 -0.96 -0.82 -0.03 0.88 1.39 1.90
C7 -2.27 -0.92 0.70 -0.71 -0.94 0.14
C8 -3.02 -2.15 0.25 -0.93 -0.59 -0.16
O9 -2.66 -3.00 -0.52 0.55 0.35 0.02
O10 -4.25 -2.24 0.81 -0.31 0.15 0.31
C11 -0.83 1.68 0.14 0.41 0.84 1.64
O12 -1.51 1.93 -0.81 -0.46 -0.41 -1.11
O13 -0.60 2.69 1.07 0.63 -1.60 0.09
H14 2.51 2.23 1.20 -0.10 -0.06 -0.24
H15 3.48 2.02 -0.25 0.12 -0.11 -0.10
H16 1.94 2.85 -0.36 -0.06 0.13 0.01
H17 2.08 -1.96 0.36 0.19 0.45 0.16
H18 2.60 -0.86 1.65 0.38 -0.02 -0.19
H19 3.57 -1.07 0.10 0.01 0.20 0.39
H20 0.79 0.85 -2.52 -0.36 0.37 -0.15
H21 1.05 -0.82 -2.31 -0.70 -2.17 -0.56
H22 2.42 0.25 -2.56 -0.30 -0.26 0.14
H23 -0.03 0.36 1.59 -0.07 -0.02 0.19
H24 -1.10 -0.69 -1.07 -0.27 -0.09 -1.18
H25 -0.39 -1.70 0.17 0.33 -0.69 -0.19
H26 -2.18 -1.00 1.80 0.23 0.03 -0.40
H27 -2.89 -0.05 0.52 -0.25 0.21 -0.12
H28 -4.71 -3.04 0.49 0.61 0.48 0.03
H29 -1.06 3.44 0.72 -0.44 0.77 -0.34

**O=C(O)C[SiH2]c1ccccc1**

Energy above the relaxed shape: 1.75 eV

atom x y z Fx Fy Fz
O1 0.86 -3.05 0.75 -0.36 -0.07 0.30
C2 0.15 -2.27 1.34 2.88 1.68 1.21
O3 0.68 -1.35 2.29 -6.69 -0.29 -1.47
C4 -1.22 -1.93 1.08 -3.77 -1.56 0.70
Si5 -1.53 -1.05 -0.53 -0.02 -1.58 -0.66
C6 -0.41 0.34 -0.61 3.64 3.79 -1.32
C7 -0.78 1.77 -0.43 -6.66 -9.35 1.19
C8 0.07 2.69 -0.46 3.30 7.13 0.34
C9 1.37 2.54 -0.80 3.17 -0.98 -0.90
C10 1.87 1.25 -1.13 0.69 1.14 0.55
C11 1.03 0.19 -0.99 -3.19 -2.14 0.08
H12 1.55 -1.46 2.39 5.83 -1.06 0.40
H13 -1.85 -2.88 1.08 0.98 0.87 -0.45
H14 -1.75 -1.39 1.88 0.91 0.18 -0.11
H15 -2.93 -0.64 -0.55 -0.21 0.08 -0.02
H16 -1.21 -2.06 -1.61 -0.26 0.57 0.40
H17 -1.87 1.86 -0.08 1.74 0.49 -0.68
H18 -0.27 3.69 -0.17 0.17 0.01 -0.17
H19 2.12 3.36 -0.84 -0.91 -0.31 0.11
H20 2.94 1.07 -1.38 -1.06 0.35 0.09
H21 1.36 -0.85 -1.25 -0.16 1.03 0.40

**CP(C)/C=C/C=C\C=C\[SiH3]**

Energy above the relaxed shape: 1.16 eV

atom x y z Fx Fy Fz
C1 -2.94 2.89 0.55 2.73 2.12 1.94
P2 -1.86 1.76 1.50 -0.60 -1.64 -0.16
C3 -3.20 0.87 2.53 -1.52 4.74 -1.99
C4 -1.69 0.45 0.21 -0.17 0.71 0.09
C5 -0.48 -0.02 -0.15 -1.54 -1.40 -1.16
C6 -0.33 -1.06 -1.14 2.19 -1.32 -0.62
C7 0.85 -1.73 -1.57 -1.86 4.55 4.39
C8 2.13 -1.39 -0.97 1.33 -0.71 -1.79
C9 3.31 -1.95 -1.48 -3.07 1.44 1.32
Si10 4.88 -1.51 -0.82 2.76 1.10 1.37
H11 -2.30 3.36 -0.20 -0.33 0.04 0.13
H12 -3.75 2.45 0.14 -2.52 -1.34 -1.26
H13 -3.22 3.65 1.31 -0.08 -0.27 -0.78
H14 -3.55 1.69 3.23 0.21 -1.01 -0.55
H15 -4.07 0.62 1.88 0.75 -0.26 0.58
H16 -2.77 0.14 3.06 1.15 -2.81 1.69
H17 -2.58 0.12 -0.35 0.35 0.00 0.36
H18 0.36 0.32 0.33 1.97 0.94 1.24
H19 -1.26 -1.38 -1.54 -0.62 -0.26 -0.65
H20 0.82 -2.36 -2.35 -0.16 -2.43 -2.52
H21 2.15 -0.58 -0.22 0.15 -0.70 -0.26
H22 3.25 -2.67 -2.24 -0.38 -0.86 -0.92
H23 4.79 -0.52 0.30 -0.32 -0.15 -0.26
H24 5.60 -2.65 -0.23 -0.03 -0.25 -0.09
H25 5.86 -0.87 -1.76 -0.40 -0.22 -0.10

**C#CC/C=C(/C(N)=O)C1CC1**

Energy above the relaxed shape: 1.18 eV

atom x y z Fx Fy Fz
C1 2.85 2.51 0.52 -0.45 0.01 -0.19
C2 1.66 2.35 0.46 -1.13 0.05 1.23
C3 0.19 2.15 0.59 0.64 0.44 -3.80
C4 -0.19 0.88 1.19 0.38 -1.91 1.49
C5 -0.57 -0.27 0.61 -0.38 1.08 0.06
C6 -1.03 -1.38 1.46 2.72 2.50 6.41
N7 -1.52 -2.43 0.93 -2.50 -6.08 -0.37
O8 -0.87 -1.35 2.74 -0.52 0.34 -2.83
C9 -0.75 -0.42 -0.82 -1.78 0.24 -2.55
C10 0.28 0.00 -1.86 0.72 0.21 1.22
C11 -0.05 -1.48 -1.61 2.55 0.87 0.44
H12 3.86 2.73 0.51 0.97 0.08 -0.04
H13 -0.10 2.10 -0.53 -0.26 0.41 1.67
H14 -0.33 2.97 1.07 0.27 0.20 -0.04
H15 -0.06 0.80 2.26 -0.26 0.09 0.18
H16 -1.47 -2.57 -0.04 -0.03 0.00 -1.27
H17 -1.74 -3.34 1.50 0.71 2.95 -1.10
H18 -1.80 -0.35 -1.18 0.66 0.37 0.45
H19 1.22 0.51 -1.50 -0.74 -1.22 0.03
H20 0.02 0.49 -2.77 -0.85 -0.05 -0.55
H21 -0.49 -2.03 -2.42 -0.30 -0.15 0.12
H22 0.76 -1.92 -1.03 -0.42 -0.42 -0.54

**C(=C\[C@H]1C[C@H]1c1ccncc1)/C1CCC1**

Energy above the relaxed shape: 10.58 eV

atom x y z Fx Fy Fz
C1 0.60 -0.36 -1.40 -4.06 -4.44 1.06
C2 1.14 -1.26 -0.52 2.14 8.85 -1.93
C3 2.23 -0.82 0.39 2.07 -0.48 -1.55
C4 2.84 0.55 0.52 -3.32 2.27 -1.14
C5 2.28 -0.12 1.80 -2.28 1.75 -6.50
C6 0.97 0.18 2.25 2.93 -3.38 6.04
C7 0.51 -0.38 3.59 12.42 -2.30 -7.22
C8 -0.55 -0.23 4.10 -9.82 7.94 -2.17
N9 -1.58 0.87 3.56 3.16 -5.02 -1.98
C10 -1.20 0.98 2.24 -2.41 5.96 3.94
C11 0.12 0.94 1.75 -4.47 4.93 -7.55
C12 -1.01 -0.58 -2.07 6.26 -2.88 4.49
C13 -0.87 -0.32 -3.48 -5.57 -3.57 -4.97
C14 -2.47 0.12 -3.31 2.86 1.40 2.37
C15 -2.02 0.53 -1.77 -0.40 -5.43 -3.21
H16 0.91 0.59 -1.48 1.38 3.00 -0.66
H17 0.53 -1.94 -0.31 -4.10 -6.36 1.87
H18 3.05 -1.44 0.05 0.56 -0.59 1.42
H19 3.91 0.65 0.34 -0.62 0.13 0.27
H20 2.06 1.49 0.00 2.82 -2.68 1.91
H21 2.86 -0.61 2.38 4.03 -2.64 4.02
H22 1.32 -1.02 3.97 -0.67 -0.14 0.43
H23 -0.82 -0.65 4.88 -2.72 -3.53 7.45
H24 -1.75 1.94 1.96 0.16 -1.67 -0.94
H25 0.29 1.58 0.70 -0.48 -1.96 2.99
H26 -1.32 -1.78 -1.71 0.57 3.71 -1.26
H27 -0.21 0.35 -3.88 1.26 2.44 0.02
H28 -0.83 -1.12 -4.37 0.13 0.81 2.50
H29 -3.26 -0.58 -3.30 0.08 -1.52 0.11
H30 -2.92 0.95 -3.67 -0.78 2.82 -2.29
H31 -1.73 1.45 -1.48 1.12 2.93 0.23
H32 -2.62 0.05 -1.10 -2.25 -0.33 2.26